**Reaction energies (computed, gas phase, 298.15 K, machine-learned potential, ±3 kJ/mol)**

{"reaction": "CC(C)N1CCOC(Cc2ccccc2Cl)C1 + Cl = CC(C)N1CCOC(Cc2ccccc2)C1 + ClCl", "delta_h_kj_per_mol": 118.0, "gibbs_energy_of_reaction_kj_per_mol": 113.3}
{"reaction": "CC1CN(C(C)C)CCO1 + Cc1ccccc1 = CC(C)N1CCOC(Cc2ccccc2)C1 + C", "delta_h_kj_per_mol": -13.7, "gibbs_energy_of_reaction_kj_per_mol": 0.3}
{"reaction": "CC(CCl)N1CCOC(Cc2ccccc2)C1 + Cl = CC(C)N1CCOC(Cc2ccccc2)C1 + ClCl", "delta_h_kj_per_mol": 112.1, "gibbs_energy_of_reaction_kj_per_mol": 108.3}
{"reaction": "NC(C(=O)OC(Cl)Br)C(F)(F)F + Cl = NC(C(=O)OCBr)C(F)(F)F + ClCl", "delta_h_kj_per_mol": 100.7, "gibbs_energy_of_reaction_kj_per_mol": 98.2}
{"reaction": "CC(F)(F)F + NCC(=O)OCBr = NC(C(=O)OCBr)C(F)(F)F + C", "delta_h_kj_per_mol": 10.9, "gibbs_energy_of_reaction_kj_per_mol": 21.9}
{"reaction": "NC(Cl)(C(=O)OCBr)C(F)(F)F + Cl = NC(C(=O)OCBr)C(F)(F)F + ClCl", "delta_h_kj_per_mol": 112.9, "gibbs_energy_of_reaction_kj_per_mol": 108.2}
{"reaction": "NCOC(=O)C(N)C(F)(F)F + Br = NC(C(=O)OCBr)C(F)(F)F + N", "delta_h_kj_per_mol": 16.0, "gibbs_energy_of_reaction_kj_per_mol": 15.4}
{"reaction": "C=CCNCC(C)(C)C = C#CCNCC(C)(C)C + [H][H]", "delta_h_kj_per_mol": 171.1, "gibbs_energy_of_reaction_kj_per_mol": 135.3}
{"reaction": "C#CCNCC(C)(C)CCl + Cl = C#CCNCC(C)(C)C + ClCl", "delta_h_kj_per_mol": 123.3, "gibbs_energy_of_reaction_kj_per_mol": 120.2}
{"reaction": "C#CC + CNCC(C)(C)C = C#CCNCC(C)(C)C + C", "delta_h_kj_per_mol": -11.4, "gibbs_energy_of_reaction_kj_per_mol": -5.6}
{"reaction": "C#CCNC(Cl)C(C)(C)C + Cl = C#CCNCC(C)(C)C + ClCl", "delta_h_kj_per_mol": 146.9, "gibbs_energy_of_reaction_kj_per_mol": 143.2}